# Bond dissociation enthalpy by substituent, calculated (gas phase, 298.15 K, ±0.6 kcal/mol)

| substituent | molecule | product | bond dissociation enthalpy (kcal/mol) |
| --- | --- | --- | --- |
| bromo | N#CC(O)(CF)CBr | [C]#N + O[C](CF)CBr | 105.1 |
| formyl | N#CC(O)(CF)CC=O | [C]#N + O=CC[C](O)CF | 108.8 |
| trimethylsilyl | C[Si](C)(C)CC(O)(C#N)CF | C[Si](C)(C)C[C](O)CF + [C]#N | 110.2 |
| 4-(trifluoromethyl)phenyl | N#CC(O)(CF)Cc1ccc(C(F)(F)F)cc1 | [C]#N + O[C](CF)Cc1ccc(C(F)(F)F)cc1 | 110.8 |
| H | CC(O)(C#N)CF | C[C](O)CF + [C]#N | 111.3 |

| substituent | molecule | product | bond dissociation enthalpy (kcal/mol) |
| --- | --- | --- | --- |
| tert-butyl | CC(C)(C)c1ccc2ccc(C(C)(C)C)nc2c1 | CC(C)(C)c1c[c]c2ccc(C(C)(C)C)nc2c1 + [H] | 112.4 |
| mercapto | CC(C)(C)c1ccc2ccc(S)nc2c1 | CC(C)(C)c1c[c]c2ccc(S)nc2c1 + [H] | 112.6 |
| acetyl | CC(=O)c1ccc2ccc(C(C)(C)C)cc2n1 | CC(=O)c1ccc2[c]cc(C(C)(C)C)cc2n1 + [H] | 112.7 |
| trifluoromethyl | CC(C)(C)c1ccc2ccc(C(F)(F)F)nc2c1 | CC(C)(C)c1c[c]c2ccc(C(F)(F)F)nc2c1 + [H] | 112.9 |
| carboxy | CC(C)(C)c1ccc2ccc(C(=O)O)nc2c1 | CC(C)(C)c1c[c]c2ccc(C(=O)O)nc2c1 + [H] | 113.0 |

| substituent | molecule | product | bond dissociation enthalpy (kcal/mol) |
| --- | --- | --- | --- |
| methylsulfonyl | CN(C)CC(=O)OC(=O)CS(C)(=O)=O | CN(C)[CH]C(=O)OC(=O)CS(C)(=O)=O + [H] | 78.6 |
| trifluoromethoxy | CN(C)CC(=O)OC(=O)COC(F)(F)F | CN(C)[CH]C(=O)OC(=O)COC(F)(F)F + [H] | 79.3 |
| tert-butyl | CN(C)CC(=O)OC(=O)CC(C)(C)C | CN(C)[CH]C(=O)OC(=O)CC(C)(C)C + [H] | 79.8 |
| amino | CN(C)CC(=O)OC(=O)CN | CN(C)[CH]C(=O)OC(=O)CN + [H] | 80.3 |
| 2-furyl | CN(C)CC(=O)OC(=O)Cc1ccco1 | CN(C)[CH]C(=O)OC(=O)Cc1ccco1 + [H] | 81.2 |